Conformers (computed, gas phase, atoms numbered as in the SMILES, hydrogens last, machine-learned potential, ±0.1 kcal/mol):

C/N=C(/CC#N)Oc1ccccc1

conformer  shape                                                    ΔE (kcal/mol)
1          N2-C3-C4-C5 -119°; N2-C3-O7-C8 -149°; C3-O7-C8-C9 -121°  0.00
2          N2-C3-C4-C5 116°; N2-C3-O7-C8 153°; C3-O7-C8-C9 116°     0.03
3          N2-C3-C4-C5 -116°; N2-C3-O7-C8 55°; C3-O7-C8-C9 -151°    0.53
4          N2-C3-C4-C5 118°; N2-C3-O7-C8 -57°; C3-O7-C8-C9 -28°     0.54

C/N=C(\CC#N)Oc1ccccc1

conformer  shape                                                 ΔE (kcal/mol)
1          N2-C3-C4-C5 -65°; N2-C3-O7-C8 3°; C3-O7-C8-C9 -111°   0.00
2          N2-C3-C4-C5 83°; N2-C3-O7-C8 -7°; C3-O7-C8-C9 -76°    0.29
3          N2-C3-C4-C5 -65°; N2-C3-O7-C8 -132°; C3-O7-C8-C9 37°  4.00
4          N2-C3-C4-C5 118°; N2-C3-O7-C8 140°; C3-O7-C8-C9 -56°  4.48

CC[C@@H]1CCC[C@@H](CC)C1

conformer  shape                                                                      ΔE (kcal/mol)
1          C1-C2-C3-C4 -173°; C6-C7-C8-C9 -175°; C2 on C3 equatorial; C8 on C7 axial  0.00
2          C1-C2-C3-C4 -174°; C6-C7-C8-C9 -63°; C2 on C3 axial; C8 on C7 equatorial   0.07
3          C1-C2-C3-C4 -63°; C6-C7-C8-C9 -63°; C2 on C3 axial; C8 on C7 equatorial    0.09
4          C1-C2-C3-C4 -174°; C6-C7-C8-C9 -63°; C2 on C3 equatorial; C8 on C7 axial   0.10
5          C1-C2-C3-C4 63°; C6-C7-C8-C9 -64°; C2 on C3 equatorial; C8 on C7 axial     1.05

CC(C)COC(=O)/C=C/C(F)F

conformer  shape                                                                                        ΔE (kcal/mol)
1          C1-C2-C4-O5 175°; C2-C4-O5-C6 179°; C4-O5-C6-O7 0°; O5-C6-C8-C9 -180°; C8-C9-C10-F11 -121°   0.00
2          C1-C2-C4-O5 179°; C2-C4-O5-C6 -83°; C4-O5-C6-O7 -1°; O5-C6-C8-C9 -177°; C8-C9-C10-F11 -6°    0.05
3          C1-C2-C4-O5 58°; C2-C4-O5-C6 84°; C4-O5-C6-O7 1°; O5-C6-C8-C9 2°; C8-C9-C10-F11 121°         0.26
4          C1-C2-C4-O5 62°; C2-C4-O5-C6 -179°; C4-O5-C6-O7 0°; O5-C6-C8-C9 0°; C8-C9-C10-F11 121°       0.28
5          C1-C2-C4-O5 -61°; C2-C4-O5-C6 -176°; C4-O5-C6-O7 0°; O5-C6-C8-C9 -179°; C8-C9-C10-F11 -121°  0.33

OCCOCOCCc1ccccc1

conformer  shape                                                                                                                   ΔE (kcal/mol)
1          H15-O1-C2-C3 -54°; O1-C2-C3-O4 79°; C2-C3-O4-C5 -83°; C3-O4-C5-O6 79°; O4-C5-O6-C7 66°; hydrogen bond O1-H···O6 1.86 Å  0.00
2          H15-O1-C2-C3 -66°; O1-C2-C3-O4 176°; C2-C3-O4-C5 -171°; C3-O4-C5-O6 65°; O4-C5-O6-C7 66°                                0.13
3          H15-O1-C2-C3 -55°; O1-C2-C3-O4 78°; C2-C3-O4-C5 -82°; C3-O4-C5-O6 79°; O4-C5-O6-C7 69°; hydrogen bond O1-H···O6 1.84 Å  0.17
4          H15-O1-C2-C3 -61°; O1-C2-C3-O4 78°; C2-C3-O4-C5 -79°; C3-O4-C5-O6 81°; O4-C5-O6-C7 69°; hydrogen bond O1-H···O6 1.86 Å  1.07
5          H15-O1-C2-C3 51°; O1-C2-C3-O4 -61°; C2-C3-O4-C5 168°; C3-O4-C5-O6 68°; O4-C5-O6-C7 82°                                  1.50

C1CC[C@@]23CCCS[C@@H]2CCS[C@H]3C1

conformer  shape                    ΔE (kcal/mol)
1          differs in other angles  0.00
2          differs in other angles  4.37
3          differs in other angles  7.58
4          differs in other angles  7.58